# Conformers of CC(C)(C)c1cc(Oc2ccccc2)no1, computed (isolated molecules, atoms numbered as in the SMILES, hydrogens last, from a machine-learned potential, ±0.4 kJ/mol)

{"conformer": "1", "shape": "C1-C2-C5-C6 0°; C6-C7-O8-C9 179°; C7-O8-C9-C10 -62°", "energy_above_the_lowest_kj_per_mol": 0.0}
{"conformer": "2", "shape": "C1-C2-C5-C6 -119°; C6-C7-O8-C9 -169°; C7-O8-C9-C10 53°", "energy_above_the_lowest_kj_per_mol": 0.2}
{"conformer": "3", "shape": "C1-C2-C5-C6 -120°; C6-C7-O8-C9 179°; C7-O8-C9-C10 -29°", "energy_above_the_lowest_kj_per_mol": 0.5}
{"conformer": "4", "shape": "C1-C2-C5-C6 1°; C6-C7-O8-C9 -39°; C7-O8-C9-C10 143°", "energy_above_the_lowest_kj_per_mol": 2.0}
{"conformer": "5", "shape": "C1-C2-C5-C6 1°; C6-C7-O8-C9 -1°; C7-O8-C9-C10 -90°", "energy_above_the_lowest_kj_per_mol": 4.4}